# Bonds broken and formed, calculated (gas phase, 298.15 K, bond dissociation enthalpies in kcal/mol, ±0.5 kcal/mol)

CC#CC1C=C(Br)C1 + chloromethane, CCl → methane, C + ClCC#CC1C=C(Br)C1
Broken: H-C in CC#CC1C=C(Br)C1 90.7, C-Cl in chloromethane, CCl 83.6
Formed: H-C in methane, C 104.7, C-Cl in ClCC#CC1C=C(Br)C1 69.6
ΔH = 174.3 - 174.3 = 0.0 kcal/mol

CC(N)CF + methane, C → CNC(C)CF + hydrogen, [H][H]
Broken: N-H in CC(N)CF 101.4, C-H in methane, C 104.7
Formed: N-C in CNC(C)CF 81.2, H-H in hydrogen, [H][H] 104.1
ΔH = 206.1 - 185.3 = 20.8 kcal/mol

OCc1cccnc1F + chlorine, ClCl → Fc1ncccc1Cl + OCCl
Broken: C-C in OCc1cccnc1F 101.6, Cl-Cl in chlorine, ClCl 57.8
Formed: C-Cl in Fc1ncccc1Cl 95.8, C-Cl in OCCl 83.2
ΔH = 159.4 - 179.0 = -19.6 kcal/mol